Geometry, computed (gas phase, Å, at the energy minimum)

19
C7H10O2
H 0.030 1.024 3.441
H -1.265 0.349 0.027
C 0.365 0.997 1.242
C 0.380 0.874 -1.230
H -0.850 -2.962 -2.814
C -0.295 0.566 2.519
C 0.412 -0.188 -2.044
H 0.236 -1.207 1.292
H 1.149 1.737 1.333
H -1.347 0.325 2.474
C -0.429 -1.391 -1.903
H 1.626 -0.526 2.261
H -0.922 2.079 -0.080
C 0.659 -0.360 1.811
O -1.158 -1.683 -0.985
C -0.469 1.087 -0.017
O -0.282 -2.199 -2.977
H 1.087 -0.200 -2.888
H 1.072 1.677 -1.463
SMILES: O=C(O)/C=C\CC1CC1

17
C6H8O3
C 0.336 0.228 2.912
H -1.028 -1.790 0.995
C -0.845 -0.726 0.820
H 1.065 1.143 -4.154
H 0.992 0.681 -0.754
H -1.580 -0.896 -1.262
H -1.705 -0.193 1.235
O 1.174 1.086 -3.197
O -0.731 -0.061 -3.480
C 0.393 -0.314 1.558
O 0.552 1.088 1.789
H 1.310 -0.808 1.251
H -0.628 0.342 3.393
H 1.187 0.116 3.570
C 0.171 0.212 -1.278
C 0.120 0.373 -2.744
C -0.783 -0.481 -0.655
SMILES: O=C(O)/C=C/C[C@@H]1CO1

17
C6H8O3
H 2.886 0.505 0.139
H -2.674 -2.056 0.549
H -0.712 -1.059 1.602
C -0.441 -0.402 0.776
H 1.870 3.663 -0.603
C -1.095 -0.922 -0.476
O 0.134 2.234 -0.383
H -0.817 0.599 0.973
C 1.290 1.940 -0.192
C 1.050 -0.394 0.624
C 1.814 0.621 0.202
O -0.975 -2.330 -0.700
C -2.270 -1.786 -0.419
H -2.963 -1.807 -1.249
H -0.941 -0.319 -1.364
H 1.554 -1.323 0.859
O 2.290 2.835 -0.337
SMILES: O=C(O)/C=C\C[C@@H]1CO1

14
C4H5NO4
O -2.105 -1.590 2.070
C 0.190 0.225 0.380
O 0.834 0.456 -3.122
H 0.493 -1.118 -1.230
O 0.634 2.157 -1.670
C 0.436 -0.094 -0.889
O -1.583 0.456 2.580
C 0.639 0.975 -1.893
C -0.004 -0.806 1.438
H 0.130 1.265 0.672
H 0.024 -1.819 1.052
N -1.350 -0.633 2.084
H 0.948 1.206 -3.719
H 0.713 -0.681 2.247
SMILES: O=C(O)/C=C/C[N+](=O)[O-]

19
C8H8O3
C -2.086 1.136 1.854
H 0.009 1.153 2.691
H 1.358 -1.106 1.743
O -1.698 -0.647 0.569
C 0.927 0.002 -1.223
H 0.109 0.681 -1.027
H 0.320 -2.283 0.978
C 0.620 -1.233 0.948
C -0.548 -0.369 1.247
C -2.619 0.279 0.953
H 1.703 1.233 -4.019
H -3.591 0.186 0.504
H 2.110 -1.602 -0.646
C 1.280 -0.961 -0.372
C 1.664 0.168 -2.490
H -2.590 1.960 2.325
C -0.730 0.712 2.046
O 2.592 -0.502 -2.868
O 1.171 1.195 -3.215
SMILES: O=C(O)/C=C/Cc1ccco1

15
C5H5F3O2
C -0.728 1.802 -1.076
O -0.233 2.829 -1.793
F 0.205 -3.425 0.145
F 1.118 -2.827 1.998
H 1.641 -1.171 -0.024
C 0.245 -2.442 1.055
C 0.662 -1.153 0.436
H -1.084 -0.103 0.904
H 0.479 1.977 0.628
H -0.960 3.161 -2.335
C 0.320 1.230 -0.155
F -0.957 -2.380 1.629
H 1.261 1.143 -0.696
O -1.865 1.427 -1.163
C -0.104 -0.068 0.446
SMILES: O=C(O)C/C=C/C(F)(F)F